Deprotonation enthalpies, calculated (gas phase, 298.15 K, ±2 kJ/mol)

CSC(C)(C)C[N+](=O)[O-]:

ion formed,atom,deprotonation enthalpy (kJ/mol)
CSC(C)(C)[CH-][N+](=O)[O-],C,1469

CSCC(C)(C)CO:

ion formed,atom,deprotonation enthalpy (kJ/mol)
CSCC(C)(C)C[O-],O,1533